## Isomers (calculated, isolated molecules, 298.15 K, machine-learned potential, ±0.9 kJ/mol)

### C7H15N3OS

isomer                    relative enthalpy (kJ/mol)
CS[C@@H]1CCCNN(/C=N/O)C1  0.0
CS[C@@H]1CCCNN(/C=N\O)C1  8.7

### C18H28N4S2

isomer                                         relative enthalpy (kJ/mol)
c1cc2c(c(NC[C@@]34CNCC[C@H]3CCSCN4)n1)CCSCC2   0.0
c1cc2c(c(NC[C@@]34CNCC[C@@H]3CCSCN4)n1)CCSCC2  5.8

### C7H11NO

isomer                    relative enthalpy (kJ/mol)
CO[C@@H]1CC[C@H](C#N)C1   2.3
CO[C@@H]1CC[C@@H](C#N)C1  0.0

### C10H11NOS

isomer                             relative enthalpy (kJ/mol)
C=C(C)[C@@H]1NC(=O)[C@H]1c1cccs1   0.0
C=C(C)[C@@H]1NC(=O)[C@@H]1c1cccs1  2.3